# Geometry, calculated (gas phase, Å, at the energy minimum)

## Fc1ccc([C@H]2C=CCC[C@@H]2OC(F)(F)F)cc1, C13H12F4O

Rotational constants (GHz): 0.547, 0.325, 0.232

30
Fc1ccc([C@H]2C=CCC[C@@H]2OC(F)(F)F)cc1
C -0.602 -2.490 -0.728
H 2.722 3.001 0.692
F 1.158 4.576 2.005
C -0.575 0.023 -0.798
C 1.238 1.612 -0.047
H 1.959 1.001 -0.577
C 0.742 3.496 1.323
F -1.611 -1.344 3.296
H -2.075 1.813 0.588
H -1.659 0.097 -0.934
C 0.373 -2.608 -1.895
C -0.114 1.271 -0.082
C 0.512 -1.307 -2.630
H -0.524 -3.350 -0.065
C 0.077 -0.141 -2.148
H 0.192 0.761 -2.736
F 0.298 -0.538 2.706
C -0.606 3.193 1.309
H -1.303 3.821 1.844
O -1.214 -1.141 1.187
C -0.323 -1.220 0.048
C -0.665 -1.404 2.374
C -1.025 2.072 0.601
C 1.679 2.727 0.656
H 0.709 -1.209 0.405
F -0.106 -2.624 2.427
H 0.984 -1.330 -3.604
H 1.354 -2.933 -1.537
H 0.033 -3.383 -2.583
H -1.628 -2.444 -1.099

## C=C[C@H]1N[C@H]1OC, C5H9NO

Rotational constants (GHz): 6.147, 1.587, 1.392

16
C=C[C@H]1N[C@H]1OC
H -2.149 -2.585 0.176
C 0.962 0.603 -1.271
C 2.088 1.023 -1.847
C -0.118 -0.198 0.919
H -1.837 -1.925 1.796
C 0.689 0.779 0.165
N -0.727 1.065 0.532
H -0.764 1.701 1.319
O -0.577 -1.318 0.263
H 1.459 1.299 0.723
H 2.858 1.525 -1.276
H 2.268 0.873 -2.901
H 0.096 -0.354 1.973
H 0.194 0.102 -1.843
C -1.862 -1.695 0.727
H -2.583 -0.897 0.545

## O=Cc1ccccc1F, C7H5FO

Rotational constants (GHz): 2.583, 1.571, 0.977

14
O=Cc1ccccc1F
C -0.271 -0.826 -0.026
C 0.241 -0.246 1.128
H 0.019 1.878 -2.058
C 0.673 1.067 1.172
C 0.588 1.828 0.014
F 0.323 -0.983 2.248
C 0.080 1.278 -1.162
H 1.063 1.469 2.095
H 0.921 2.856 0.030
C -0.728 -2.234 -0.047
H -0.745 -0.496 -2.073
H -0.640 -2.787 0.898
O -1.177 -2.764 -1.040
C -0.346 -0.040 -1.178